Relaxed molecules, calculated positions (bohr). Atoms in the order of the SMILES, hydrogens last

# CC(C)(C)/C=C\C(=O)OCCCO

{"atoms": ["C", "C", "C", "C", "C", "C", "C", "O", "O", "C", "C", "C", "O", "H", "H", "H", "H", "H", "H", "H", "H", "H", "H", "H", "H", "H", "H", "H", "H", "H", "H"],
 "positions": [[-4.575, -2.838, 0.75], [-4.366, 0.05, 0.799], [-2.662, 0.907, 2.975], [-7.004, 1.159, 1.227], [-3.429, 1.025, -1.723], [-1.198, 0.829, -2.914], [1.101, -0.5, -2.069], [1.262, -2.019, -0.361], [3.062, 0.194, -3.517], [5.475, -0.945, -2.973], [7.043, 0.718, -1.25], [5.93, 1.069, 1.377], [5.638, -1.239, 2.684], [-5.804, -3.453, -0.787], [-2.732, -3.707, 0.515], [-5.396, -3.493, 2.525], [-3.476, 0.274, 4.759], [-2.53, 2.962, 3.027], [-0.774, 0.119, 2.82], [-6.942, 3.219, 1.259], [-7.764, 0.511, 3.03], [-8.303, 0.573, -0.263], [-4.827, 2.108, -2.768], [-0.984, 1.769, -4.715], [5.173, -2.806, -2.152], [6.378, -1.147, -4.806], [8.901, -0.164, -1.071], [7.304, 2.562, -2.137], [7.208, 2.227, 2.5], [4.13, 2.083, 1.26], [4.158, -2.045, 1.993]]}

# Cc1ccc([C@H](C=O)/C=C/Br)cc1

{"atoms": ["C", "C", "C", "C", "C", "C", "C", "O", "C", "C", "Br", "C", "C", "H", "H", "H", "H", "H", "H", "H", "H", "H", "H", "H"],
 "positions": [[0.359, -5.844, 4.101], [0.221, -3.36, 2.733], [2.067, -1.517, 3.077], [1.962, 0.765, 1.775], [0.007, 1.254, 0.086], [-0.131, 3.716, -1.348], [-2.696, 4.928, -0.909], [-4.099, 5.631, -2.558], [0.462, 3.529, -4.121], [1.517, 1.512, -5.173], [2.301, 1.378, -8.642], [-1.853, -0.586, -0.261], [-1.745, -2.854, 1.048], [1.194, -7.293, 2.898], [1.513, -5.693, 5.795], [-1.514, -6.494, 4.648], [3.603, -1.863, 4.382], [3.416, 2.173, 2.07], [1.223, 5.025, -0.472], [-3.213, 5.124, 1.104], [-0.005, 5.16, -5.264], [2.003, -0.192, -4.167], [-3.387, -0.239, -1.572], [-3.21, -4.253, 0.766]]}